# Calculated bonds broken and formed (gas phase, 298.15 K, bond dissociation enthalpies in kcal/mol, ±0.5 kcal/mol)

C=Cc1nccc(CF)n1 + F -> C=CF + FCc1ccncn1: ΔH 18.3 kcal/mol
  broken: C-C in C=Cc1nccc(CF)n1 115.1, F-H in F 136.3
  formed: C-F in C=CF 124.1, C-H in FCc1ccncn1 109.0